# Bond dissociation enthalpies (calculated, isolated molecules, 298.15 K, from a machine-learned potential, ±0.5 kcal/mol)

## C#Cc1ccc(CC)o1

| bond | radicals formed | bond dissociation enthalpy (kcal/mol) |
| --- | --- | --- |
| C-C | [C]#C + CCc1cc[c]o1 | 146.8 |
| C-C | C#Cc1cc[c]o1 + ethyl radical, [CH2]C | 112.1 |
| C-C | C#Cc1ccc([CH2])o1 + methyl radical, [CH3] | 73.7 |
| C-H | [C]#Cc1ccc(CC)o1 + hydrogen atom, [H] | 123.1 |
| C-H | C#Cc1[c]cc(CC)o1 + hydrogen atom, [H] | 120.2 |
| C-H | C#Cc1c[c]c(CC)o1 + hydrogen atom, [H] | 120.0 |
| C-H | C#Cc1ccc([CH]C)o1 + hydrogen atom, [H] | 83.3 |
| C-H | C#Cc1ccc(C[CH2])o1 + hydrogen atom, [H] | 102.3 |

## COC(=O)N1CCC(C(C)C)CC1=O

| bond | radicals formed | bond dissociation enthalpy (kcal/mol) |
| --- | --- | --- |
| C-O | methyl radical, [CH3] + CC(C)C1CCN(C([O])=O)C(=O)C1 | 82.0 |
| C-O | methoxy radical, C[O] + CC(C)C1CCN([C]=O)C(=O)C1 | 95.8 |
| C-N | CO[C]=O + CC(C)C1CC[N]C(=O)C1 | 97.2 |
| C-C | COC(=O)N1CC[CH]CC1=O + isopropyl radical, C[CH]C | 84.9 |
| C-C | C[CH]C1CCN(C(=O)OC)C(=O)C1 + methyl radical, [CH3] | 87.6 |
| C-H | [CH2]OC(=O)N1CCC(C(C)C)CC1=O + hydrogen atom, [H] | 99.6 |
| C-H | COC(=O)N1[CH]CC(C(C)C)CC1=O + hydrogen atom, [H] | 94.3 |
| C-H | COC(=O)N1C[CH]C(C(C)C)CC1=O + hydrogen atom, [H] | 98.7 |
| C-H | COC(=O)N1CC[C](C(C)C)CC1=O + hydrogen atom, [H] | 95.9 |
| C-H | COC(=O)N1CCC([C](C)C)CC1=O + hydrogen atom, [H] | 96.8 |
| C-H | [CH2]C(C)C1CCN(C(=O)OC)C(=O)C1 + hydrogen atom, [H] | 101.7 |
| C-H | COC(=O)N1CCC(C(C)C)[CH]C1=O + hydrogen atom, [H] | 92.5 |

## CC(=O)Cc1cnco1

| bond | radicals formed | bond dissociation enthalpy (kcal/mol) |
| --- | --- | --- |
| C-C | methyl radical, [CH3] + O=[C]Cc1cnco1 | 86.1 |
| C-C | acetyl radical, C[C]=O + [CH2]c1cnco1 | 68.4 |
| C-C | [CH2]C(C)=O + [c]1cnco1 | 107.0 |
| C-H | [CH2]C(=O)Cc1cnco1 + hydrogen atom, [H] | 96.2 |
| C-H | CC(=O)[CH]c1cnco1 + hydrogen atom, [H] | 80.3 |
| C-H | CC(=O)Cc1[c]nco1 + hydrogen atom, [H] | 119.2 |
| C-H | CC(=O)Cc1cn[c]o1 + hydrogen atom, [H] | 118.9 |

## COC(=O)C(C)(C)COC(C)=O

| bond | radicals formed | bond dissociation enthalpy (kcal/mol) |
| --- | --- | --- |
| C-O | methyl radical, [CH3] + CC(=O)OCC(C)(C)C([O])=O | 87.9 |
| C-O | methoxy radical, C[O] + CC(=O)OCC(C)(C)[C]=O | 100.3 |
| C-C | CO[C]=O + C[C](C)COC(C)=O | 91.2 |
| C-C | COC(=O)[C](C)COC(C)=O + methyl radical, [CH3] | 82.9 |
| C-C | COC(=O)[C](C)C + [CH2]OC(C)=O | 80.3 |
| C-O | [CH2]C(C)(C)C(=O)OC + CC([O])=O | 90.4 |
| C-O | COC(=O)C(C)(C)C[O] + acetyl radical, C[C]=O | 100.1 |
| C-C | COC(=O)C(C)(C)CO[C]=O + methyl radical, [CH3] | 95.0 |
| C-H | [CH2]OC(=O)C(C)(C)COC(C)=O + hydrogen atom, [H] | 100.3 |
| C-H | [CH2]C(C)(COC(C)=O)C(=O)OC + hydrogen atom, [H] | 102.4 |
| C-H | COC(=O)C(C)(C)[CH]OC(C)=O + hydrogen atom, [H] | 100.0 |
| C-H | [CH2]C(=O)OCC(C)(C)C(=O)OC + hydrogen atom, [H] | 99.0 |

## CN(C)c1ccc(C(=O)O)[nH]1

| bond | radicals formed | bond dissociation enthalpy (kcal/mol) |
| --- | --- | --- |
| C-N | methyl radical, [CH3] + C[N]c1ccc(C(=O)O)[nH]1 | 62.7 |
| C-N | C[N]C + O=C(O)c1cc[c][nH]1 | 102.4 |
| C-C | CN(C)c1cc[c][nH]1 + O=[C]O | 118.6 |
| C-O | CN(C)c1ccc([C]=O)[nH]1 + hydroxyl radical, [OH] | 109.1 |
| C-H | [CH2]N(C)c1ccc(C(=O)O)[nH]1 + hydrogen atom, [H] | 90.9 |
| C-H | CN(C)c1[c]cc(C(=O)O)[nH]1 + hydrogen atom, [H] | 119.5 |
| C-H | CN(C)c1c[c]c(C(=O)O)[nH]1 + hydrogen atom, [H] | 120.0 |
| O-H | CN(C)c1ccc(C([O])=O)[nH]1 + hydrogen atom, [H] | 99.7 |
| N-H | CN(C)C1=CC=C(C(=O)O)[N]1 + hydrogen atom, [H] | 79.0 |

## CC(=O)CC1=CC(c2ccncc2)C1

| bond | radicals formed | bond dissociation enthalpy (kcal/mol) |
| --- | --- | --- |
| C-C | methyl radical, [CH3] + O=[C]CC1=CC(c2ccncc2)C1 | 85.0 |
| C-C | acetyl radical, C[C]=O + [CH2]C1=CC(c2ccncc2)C1 | 69.3 |
| C-C | [CH2]C(C)=O + [C]1=CC(c2ccncc2)C1 | 99.1 |
| C-C | CC(=O)CC1=C[CH]C1 + [c]1ccncc1 | 95.6 |
| C-H | [CH2]C(=O)CC1=CC(c2ccncc2)C1 + hydrogen atom, [H] | 96.4 |
| C-H | CC(=O)[CH]C1=CC(c2ccncc2)C1 + hydrogen atom, [H] | 81.1 |
| C-H | CC(=O)CC1=[C]C(c2ccncc2)C1 + hydrogen atom, [H] | 111.9 |
| C-H | CC(=O)CC1=C[C](c2ccncc2)C1 + hydrogen atom, [H] | 82.2 |
| C-H | CC(=O)CC1=CC(c2[c]cncc2)C1 + hydrogen atom, [H] | 113.0 |
| C-H | CC(=O)CC1=CC(c2c[c]ncc2)C1 + hydrogen atom, [H] | 106.9 |
| C-H | CC(=O)CC1=CC(c2ccncc2)[CH]1 + hydrogen atom, [H] | 91.9 |

## C#CC=CC1CC1C#C

| bond | radicals formed | bond dissociation enthalpy (kcal/mol) |
| --- | --- | --- |
| C-C | [C]#C + [CH]=CC1CC1C#C | 139.6 |
| C-C | [CH]=CC#C + C#CC1[CH]C1 | 115.6 |
| C-C | C#CC=CC1[CH]C1 + [C]#C | 135.2 |
| C-H | [C]#CC=CC1CC1C#C + hydrogen atom, [H] | 131.0 |
| C-H | C#C[C]=CC1CC1C#C + hydrogen atom, [H] | 102.7 |
| C-H | C#CC=[C]C1CC1C#C + hydrogen atom, [H] | 110.1 |
| C-H | C#CC=C[C]1CC1C#C + hydrogen atom, [H] | 93.3 |
| C-H | C#CC=CC1[CH]C1C#C + hydrogen atom, [H] | 110.4 |
| C-H | C#CC=CC1C[C]1C#C + hydrogen atom, [H] | 101.7 |
| C-H | [C]#CC1CC1C=CC#C + hydrogen atom, [H] | 132.6 |

## CCc1cc(C#N)c(NC(C)=O)o1

| bond | radicals formed | bond dissociation enthalpy (kcal/mol) |
| --- | --- | --- |
| C-C | methyl radical, [CH3] + [CH2]c1cc(C#N)c(NC(C)=O)o1 | 75.1 |
| C-C | ethyl radical, [CH2]C + CC(=O)Nc1o[c]cc1C#N | 113.4 |
| C-C | CCc1c[c]c(NC(C)=O)o1 + [C]#N | 140.8 |
| C-N | CCc1cc(C#N)[c]o1 + CC([NH])=O | 117.2 |
| C-N | CCc1cc(C#N)c([NH])o1 + acetyl radical, C[C]=O | 69.4 |
| C-C | CCc1cc(C#N)c(N[C]=O)o1 + methyl radical, [CH3] | 89.7 |
| C-H | [CH2]Cc1cc(C#N)c(NC(C)=O)o1 + hydrogen atom, [H] | 102.6 |
| C-H | C[CH]c1cc(C#N)c(NC(C)=O)o1 + hydrogen atom, [H] | 84.9 |
| C-H | CCc1[c]c(C#N)c(NC(C)=O)o1 + hydrogen atom, [H] | 121.3 |
| N-H | CCc1cc(C#N)c([N]C(C)=O)o1 + hydrogen atom, [H] | 85.2 |
| C-H | [CH2]C(=O)Nc1oc(CC)cc1C#N + hydrogen atom, [H] | 98.9 |